**Calculated conformers (isolated molecules, atoms numbered as in the SMILES, hydrogens last, ±0.4 kJ/mol)**

**Oc1cccc2cc(C(F)(F)F)[nH]c12**

| conformer | shape | ΔE (kJ/mol) |
| --- | --- | --- |
| 1 | H15-O1-C2-C3 0°; C7-C8-C9-F10 -180° | 0.00 |
| 2 | H15-O1-C2-C3 178°; C7-C8-C9-F10 58° | 15.94 |

**Oc1cccc2cc(Cc3ccccc3)[nH]c12**

| conformer | shape | ΔE (kJ/mol) |
| --- | --- | --- |
| 1 | H18-O1-C2-C3 -1°; C7-C8-C9-C10 133°; C8-C9-C10-C11 -58° | 0.00 |
| 2 | H18-O1-C2-C3 0°; C7-C8-C9-C10 -1°; C8-C9-C10-C11 -85° | 3.05 |
| 3 | H18-O1-C2-C3 -1°; C7-C8-C9-C10 -65°; C8-C9-C10-C11 115° | 8.59 |
| 4 | H18-O1-C2-C3 -143°; C7-C8-C9-C10 140°; C8-C9-C10-C11 106° | 13.17 |
| 5 | H18-O1-C2-C3 -138°; C7-C8-C9-C10 5°; C8-C9-C10-C11 -94° | 16.73 |